# Geometry (computed, gas phase, Å, at the energy minimum)

33
C16H10ClF2NO3
C 1.51 -3.69 -2.06
C -0.50 4.85 0.11
H 1.74 -1.17 -1.43
C -1.99 -0.60 1.21
C 1.55 1.23 -0.39
H -1.02 5.35 -0.70
H -0.77 -4.56 -0.78
C -0.54 1.33 0.90
O -0.81 3.54 0.10
H -2.27 -3.20 0.63
C 0.59 -2.92 -1.18
C -1.71 0.74 1.42
H 1.39 2.15 -0.94
C -0.55 -3.52 -0.59
C 0.34 0.57 0.15
H 1.78 -5.37 -2.79
F 0.84 5.05 -0.02
C -0.24 2.77 1.18
C -1.39 -2.76 0.19
N -4.12 -1.71 2.18
H 3.64 1.32 -0.61
H 3.00 -0.12 0.35
O 2.49 -3.23 -2.58
F -0.83 5.43 1.29
C 2.79 0.78 -0.21
Cl -2.83 1.68 2.33
H -0.68 3.10 2.12
H 0.84 2.94 1.21
C -1.11 -1.40 0.43
C -3.17 -1.19 1.76
C 0.88 -1.60 -0.95
C 0.05 -0.80 -0.12
O 1.12 -4.97 -2.21

Structure: C=Cc1c(COC(F)F)c(Cl)c(C#N)c2ccc(C(=O)O)cc12

40
C13H21ClF2N2O
H -0.94 0.06 -2.91
C -3.41 -1.02 -1.03
H -0.98 -1.37 -1.89
H 1.83 0.11 -1.71
N 2.07 -1.43 0.36
C 1.17 0.93 -1.44
H 1.28 -2.35 3.44
H 0.87 -0.74 2.84
C 0.20 -2.31 1.52
H 2.10 1.16 0.48
Cl 1.76 3.84 1.40
H 0.38 -3.38 1.39
C 1.85 1.79 -0.37
H -1.13 2.26 -1.41
C -1.11 -0.29 -1.90
H -3.04 0.66 -2.21
H 2.54 -2.03 -0.29
F -2.82 -1.80 -0.07
H 0.98 1.52 -2.34
H -0.84 -2.15 1.76
H -0.28 1.81 1.48
H 2.77 2.22 -0.76
C 0.63 -1.58 0.26
C -0.17 0.42 -0.92
C 0.94 2.92 0.10
C -1.04 1.62 -0.52
H 0.37 -2.11 -0.66
N -2.36 1.06 -0.27
H -2.26 0.49 0.57
H 3.15 -0.89 2.10
H 3.03 -2.63 1.83
O -0.04 -0.33 0.29
C -0.42 2.43 0.60
H -4.38 -0.71 -0.64
C 1.18 -1.74 2.55
H 0.79 3.64 -0.70
C 2.49 -1.68 1.75
H -1.05 3.28 0.86
F -3.62 -1.82 -2.11
C -2.52 0.13 -1.41

Structure: FC(F)[C@@H]1C[C@@]2(O[C@@H]3CCCN3)CC[C@H](Cl)C[C@@H]2N1

40
C11H18F3N3O4S
N -2.94 1.05 2.43
H 0.84 -0.67 2.33
C 0.15 -0.62 0.38
H -3.63 0.66 3.06
H -0.98 -2.37 -2.22
C 0.05 -1.85 -0.54
S -1.57 0.16 2.45
H -2.06 -0.77 0.37
H -1.45 -2.83 0.67
C 0.92 0.46 -0.41
O 0.13 2.61 0.27
C 0.48 -2.62 1.65
H -0.58 -0.39 -3.43
H -0.67 1.25 -1.64
H 3.08 2.14 0.59
H -1.46 0.88 0.27
H 2.41 1.05 1.80
O -1.89 -1.09 3.07
H 0.97 -1.01 -2.84
N -0.76 -1.54 -1.69
F 1.67 3.03 -3.95
H 2.07 2.81 1.90
H 1.92 0.07 -0.57
H 1.37 -3.25 1.67
C -0.01 -0.61 -2.53
O 1.19 1.49 -2.51
C 0.25 0.69 -1.77
F -0.10 1.84 -4.30
C -0.39 -2.93 0.43
N 0.91 -1.20 1.48
H -0.23 -3.93 0.04
H -0.07 -2.76 2.58
F -0.09 3.30 -2.73
C 0.67 2.40 -3.35
O -0.49 0.96 2.96
H 1.09 -2.07 -0.83
C 1.01 1.77 0.36
H -2.76 2.03 2.60
C 2.22 1.96 1.23
C -1.28 -0.10 0.72

Structure: CC(=O)[C@@H]1[C@@H](OC(F)(F)F)CN[C@@H]2CCN[C@@]12CS(N)(=O)=O

40
C11H18F3N3O4S
H -1.68 -1.09 -1.09
O 2.51 0.87 0.81
H 0.98 3.50 0.10
H 1.57 2.77 -1.38
C 0.56 -2.86 0.69
H -0.32 1.32 -0.66
N -1.94 -1.00 0.97
H -1.55 -1.46 1.78
H -0.12 0.62 2.28
C 1.58 1.46 0.28
H 2.74 3.22 -0.10
F 0.68 2.73 3.24
C 0.20 0.82 0.16
O -0.15 0.91 -2.88
H 0.45 -3.38 1.65
C 0.28 -0.68 -0.16
H -1.57 -0.97 -3.60
H -2.61 0.60 2.13
O -0.79 2.47 1.59
C -1.12 -1.35 -0.19
H -1.57 -3.38 0.37
H -0.41 -2.01 -4.22
C -2.00 0.42 1.23
H 1.27 -1.99 -1.60
H 1.33 -3.39 0.13
H 2.06 -0.43 -1.37
C -0.63 1.04 1.41
O 1.56 -0.54 -3.95
F -1.37 2.33 3.73
C -0.77 -2.83 -0.11
H -0.63 -3.24 -1.11
H -2.50 0.93 0.40
N 0.87 -1.45 0.93
C 1.09 -0.92 -1.46
S 0.49 -0.36 -3.03
F -0.83 4.22 2.85
N -0.69 -1.45 -3.43
C -0.58 2.92 2.83
H 1.85 -1.24 1.07
C 1.74 2.84 -0.30

Structure: CC(=O)[C@@H]1[C@@H](OC(F)(F)F)CN[C@@H]2CCN[C@]12CS(N)(=O)=O

40
C11H18F3N3O4S
F -2.39 -2.22 3.12
H -0.08 3.13 -2.20
C -0.04 0.46 0.86
C -1.04 0.23 -1.43
C 1.70 1.87 2.15
C -0.96 -0.65 1.32
C 1.23 0.51 1.70
F -1.79 -0.89 4.72
H 1.81 2.50 1.27
H -0.58 1.40 0.99
H -0.43 -1.61 1.30
C -1.55 1.67 -1.44
H 2.64 1.78 2.68
H -1.71 -1.67 -1.23
H 1.31 1.44 -2.00
N -2.00 -0.75 -0.94
F -0.32 -2.08 3.68
H -0.81 -0.05 -2.46
C 1.30 -0.79 -0.87
H 2.49 -3.33 -2.67
O 1.64 -0.32 -3.40
N 0.87 1.61 -1.10
N 2.71 -2.36 -2.48
H 3.46 -2.00 -3.05
O -1.28 -0.33 2.70
C -2.24 -0.69 0.49
H -2.10 1.88 -2.35
C -1.44 -1.37 3.53
O 1.82 -0.51 1.98
H -2.81 0.21 0.73
H -0.34 3.22 -0.47
H 0.94 2.31 2.79
C -0.27 2.53 -1.31
O 0.25 -2.28 -2.74
H -2.22 1.85 -0.60
C 0.30 0.34 -0.65
H 2.31 -0.45 -0.63
H 1.10 -1.66 -0.24
H -2.85 -1.54 0.78
S 1.38 -1.42 -2.52

Structure: CC(=O)[C@@H]1[C@@H](OC(F)(F)F)CN[C@H]2CCN[C@]21CS(N)(=O)=O

39
C12H18BN3O4S
H -3.61 3.13 0.64
H -2.25 -1.42 -4.92
H -0.23 2.18 1.79
B -2.38 1.94 1.54
H -1.35 -0.60 2.39
H 0.91 -0.07 -1.01
H -3.07 0.98 3.10
O -1.47 -0.17 -0.15
C 2.59 -1.39 0.77
H -0.71 1.70 -0.56
C -2.70 -1.87 -2.84
N -1.30 -0.14 -3.64
H 3.84 -2.30 -0.72
C -1.68 -0.50 -1.42
C -0.91 1.36 1.55
H 0.46 -1.53 0.76
S 1.01 -0.31 2.70
N -1.08 0.21 -2.38
H 2.95 -0.89 -1.30
H 2.64 -2.27 1.41
H 1.81 -3.40 -0.77
C 1.21 -0.76 0.95
C 2.73 1.97 0.81
C -2.10 -1.17 -3.89
C 1.83 1.56 -0.09
H -0.94 0.63 3.60
H -3.36 -2.71 -3.04
N -2.50 -1.55 -1.59
C 2.88 -1.78 -0.67
H 1.71 2.15 -0.99
C 0.90 0.38 -0.02
O 1.85 -2.57 -1.25
H 3.37 -0.71 1.10
O -3.34 1.64 2.47
C -0.70 0.26 2.60
H 2.89 1.46 1.74
H 3.33 2.84 0.61
O -2.70 2.83 0.56
C -0.54 0.90 0.15

Structure: C=C[C@@H]1[C@@H](Oc2nccnn2)[C@@H](B(O)O)CS[C@@H]1CCO